**Heats of reaction, calculated (gas phase, 298.15 K, machine-learned potential, ±4 kJ/mol)**

reaction	type	ΔH (kJ/mol)	ΔG (kJ/mol)
O=C(OCC(F)(F)F)c1cccc(Br)c1 + Cl -> O=C(OCC(F)(F)F)c1cccc(Cl)c1 + Br	exchange of bromine for chlorine	4	4
O=C(OCC(F)(F)F)c1cccc(Br)c1 + C -> Cc1cccc(Br)c1 + O=COCC(F)(F)F	exchange of groups with methane	40	26
O=C(OCC(F)(F)F)c1cccc(Br)c1 + C -> CC(F)(F)F + COC(=O)c1cccc(Br)c1	exchange of groups with methane	-6	-15
O=C(OCC(F)(F)F)c1cccc(Br)c1 + O[N+](=O)[O-] -> O=C(OCC(F)(F)F)c1cccc(Br)c1[N+](=O)[O-] + O	nitration of the aromatic ring with nitric acid	-78	-71
O=C(OCC(F)(F)F)c1cccc(O)c1 + C -> CC(F)(F)F + COC(=O)c1cccc(O)c1	exchange of groups with methane	-5	-13
O=C(OCC(F)(F)F)c1cccc(O)c1 + O[N+](=O)[O-] -> O=C(OCC(F)(F)F)c1ccc([N+](=O)[O-])c(O)c1 + O	nitration of the aromatic ring with nitric acid	-131	-122
O=C(OCC(F)(F)F)c1cccc(O)c1 + O -> O=C(O)c1cccc(O)c1 + OCC(F)(F)F	hydrolysis of the C(=O)-O bond	8	1
O=C(OCC(F)(F)F)c1cccc(O)c1 + ClCl -> O=C(OC(Cl)C(F)(F)F)c1cccc(O)c1 + Cl	chlorination of a saturated carbon	-107	-103
O=C(OCC(F)(F)F)c1cccc(S)c1 + ClCl -> O=C(OCC(F)(F)F)c1cc(S)ccc1Cl + Cl	chlorination of the aromatic ring	-98	-96
O=C(OCC(F)(F)F)c1cccc(S)c1 + O -> O=C(O)c1cccc(S)c1 + OCC(F)(F)F	hydrolysis of the C(=O)-O bond	8	0
O=C(OCC(F)(F)F)c1cccc(S)c1 + C -> CC(F)(F)F + COC(=O)c1cccc(S)c1	exchange of groups with methane	-5	-13
O=C(OCC(F)(F)F)c1cccc(S)c1 + ClCl -> O=C(OCC(F)(F)F)c1cc(S)cc(Cl)c1 + Cl	chlorination of the aromatic ring	-118	-116
O=C(OCC(F)(F)F)c1cccc([N+](=O)[O-])c1 + ClCl -> O=C(OCC(F)(F)F)c1cccc([N+](=O)[O-])c1Cl + Cl	chlorination of the aromatic ring	-70	-67
O=C(OCC(F)(F)F)c1cccc([N+](=O)[O-])c1 + ClCl -> O=C(OC(Cl)C(F)(F)F)c1cccc([N+](=O)[O-])c1 + Cl	chlorination of a saturated carbon	-106	-102
O=C(OCC(F)(F)F)c1cccc([N+](=O)[O-])c1 + ClCl -> O=C(OCC(F)(F)F)c1ccc(Cl)c([N+](=O)[O-])c1 + Cl	chlorination of the aromatic ring	-92	-90
O=C(OCC(F)(F)F)c1cccc([N+](=O)[O-])c1 + O[N+](=O)[O-] -> O=C(OCC(F)(F)F)c1ccc([N+](=O)[O-])c([N+](=O)[O-])c1 + O	nitration of the aromatic ring with nitric acid	-74	-67
O=C(OCC(F)(F)F)c1ccccc1 + O[N+](=O)[O-] -> O=C(OCC(F)(F)F)c1cccc([N+](=O)[O-])c1 + O	nitration of the aromatic ring with nitric acid	-120	-113
O=C(OCC(F)(F)F)c1ccccc1 + ClCl -> O=C(OCC(F)(F)F)c1ccccc1Cl + Cl	chlorination of the aromatic ring	-99	-96
O=C(OCC(F)(F)F)c1ccccc1 + ClCl -> O=C(OC(Cl)C(F)(F)F)c1ccccc1 + Cl	chlorination of a saturated carbon	-108	-104
O=C(OCC(F)(F)F)c1ccccc1 + C -> CCOC(=O)c1ccccc1 + FC(F)F	exchange of groups with methane	18	10
O=C(OCC1CC1)c1cccc(F)c1 + C -> CC1CC1 + COC(=O)c1cccc(F)c1	exchange of groups with methane	24	13
O=C(OCC1CC1)c1cccc(F)c1 + ClCl -> O=C(OCC1CC1Cl)c1cccc(F)c1 + Cl	chlorination of a saturated carbon	-117	-113
O=C(OCC1CC1)c1cccc(F)c1 + ClCl -> O=C(OCC1CC1)c1cc(F)cc(Cl)c1 + Cl	chlorination of the aromatic ring	-118	-116
O=C(OCC1CC1)c1cccc(F)c1 + O[N+](=O)[O-] -> O=C(OCC1CC1)c1cccc(F)c1[N+](=O)[O-] + O	nitration of the aromatic ring with nitric acid	-82	-75
O=C(OCC1CC1)c1cccc(O)c1 + ClCl -> O=C(OC(Cl)C1CC1)c1cccc(O)c1 + Cl	chlorination of a saturated carbon	-128	-125
O=C(OCC1CC1)c1cccc(O)c1 + C -> Cc1cccc(O)c1 + O=COCC1CC1	exchange of groups with methane	43	29
O=C(OCC1CC1)c1cccc(O)c1 + [H][H] -> CC(C)COC(=O)c1cccc(O)c1	opening of the three-membered ring with hydrogen	-159	-126
O=C(OCC1CC1)c1cccc(O)c1 + ClCl -> O=C(OCC1(Cl)CC1)c1cccc(O)c1 + Cl	chlorination of a saturated carbon	-122	-118
O=C(OCC1CC1)c1cccc([N+](=O)[O-])c1 + [H][H] -> CCCCOC(=O)c1cccc([N+](=O)[O-])c1	opening of the three-membered ring with hydrogen	-151	-118
O=C(OCC1CC1)c1cccc([N+](=O)[O-])c1 + C -> Cc1cccc([N+](=O)[O-])c1 + O=COCC1CC1	exchange of groups with methane	38	23
O=C(OCC1CC1)c1cccc([N+](=O)[O-])c1 + ClCl -> O=C(OCC1CC1)c1cc(Cl)cc([N+](=O)[O-])c1 + Cl	chlorination of the aromatic ring	-115	-113
O=C(OCC1CC1)c1cccc([N+](=O)[O-])c1 + ClCl -> O=C(OCC1CC1Cl)c1cccc([N+](=O)[O-])c1 + Cl	chlorination of a saturated carbon	-117	-113